# Calculated conformers of COC(=O)c1c[nH]cc1OC (gas phase, atoms numbered as in the SMILES, hydrogens last, machine-learned potential, ±0.1 kcal/mol)

conformer: shape, relative energy (kcal/mol)
- 1: C1-O2-C3-O4 0°; O2-C3-C5-C6 179°; C8-C9-O10-C11 0°, 0.00
- 2: C1-O2-C3-O4 0°; O2-C3-C5-C6 1°; C8-C9-O10-C11 0°, 0.50
- 3: C1-O2-C3-O4 0°; O2-C3-C5-C6 -2°; C8-C9-O10-C11 -113°, 0.88
- 4: C1-O2-C3-O4 -1°; O2-C3-C5-C6 179°; C8-C9-O10-C11 -104°, 1.39